Bond dissociation enthalpies of COC(=O)OCCc1ccccc1 (computed, gas phase, 298.15 K, ±2 kJ/mol)

| bond | radicals formed | bond dissociation enthalpy (kJ/mol) |
| --- | --- | --- |
| C-C | [CH2]OC(=O)OC + [CH2]c1ccccc1 | 328 |
| C-O | [CH3] + [O]C(=O)OCCc1ccccc1 | 368 |
| C-H | COC(=O)OC[CH]c1ccccc1 + [H] | 375 |
| C-O | COC([O])=O + [CH2]Cc1ccccc1 | 380 |
| C-H | COC(=O)O[CH]Cc1ccccc1 + [H] | 414 |
| C-H | [CH2]OC(=O)OCCc1ccccc1 + [H] | 418 |
| C-O | C[O] + O=[C]OCCc1ccccc1 | 429 |
| C-O | CO[C]=O + [O]CCc1ccccc1 | 430 |
| C-C | [CH2]COC(=O)OC + [c]1ccccc1 | 436 |
| C-H | COC(=O)OCCc1[c]cccc1 + [H] | 471 |
| C-H | COC(=O)OCCc1c[c]ccc1 + [H] | 471 |
| C-H | COC(=O)OCCc1cc[c]cc1 + [H] | 473 |